Calculated conformers of NNC(N)=O (isolated molecules, atoms numbered as in the SMILES, hydrogens last, from a machine-learned potential, ±0.1 kcal/mol)

conformer	shape	energy above the lowest (kcal/mol)
1	H6-N1-N2-C3 -22°; N1-N2-C3-N4 168°; N2-C3-N4-H9 167°	0.00
2	H6-N1-N2-C3 -122°; N1-N2-C3-N4 -3°; N2-C3-N4-H9 166°	0.25
3	H6-N1-N2-C3 -86°; N1-N2-C3-N4 19°; N2-C3-N4-H9 27°	2.23